Reaction enthalpies from bond strengths, calculated (isolated molecules, 298.15 K, bond dissociation enthalpies in kcal/mol, from a machine-learned potential, ±0.6 kcal/mol)

C#Cc1ccc2cc(C(N)=O)oc2c1 + water (O) -> NC(=O)c1cc2ccc(O)cc2o1 + acetylene (C#C): ΔH 14.0 kcal/mol
  broken: C-C in C#Cc1ccc2cc(C(N)=O)oc2c1 139.9, O-H in water (O) 118.6
  formed: C-O in NC(=O)c1cc2ccc(O)cc2o1 111.3, C-H in acetylene (C#C) 133.2

C#Cc1ccc2cc(CC)oc2c1 + methane (C) -> propyne (C#CC) + CCc1cc2ccccc2o1: ΔH 5.7 kcal/mol
  broken: C-C in C#Cc1ccc2cc(CC)oc2c1 140.1, C-H in methane (C) 104.7
  formed: C-C in propyne (C#CC) 126.2, C-H in CCc1cc2ccccc2o1 112.9

C#Cc1ccc2cc(CO)oc2c1 + hydrogen sulfide (S) -> OCc1cc2ccc(S)cc2o1 + acetylene (C#C): ΔH 10.2 kcal/mol
  broken: C-C in C#Cc1ccc2cc(CO)oc2c1 140.1, S-H in hydrogen sulfide (S) 90.9
  formed: C-S in OCc1cc2ccc(S)cc2o1 87.6, C-H in acetylene (C#C) 133.2